Conformers of COC(=O)c1cnnc2c(Cl)nc(C(F)(F)F)cc12 (computed, gas phase, atoms numbered as in the SMILES, hydrogens last, ±0.004 eV)

{"conformer": "1", "shape": "C1-O2-C3-O4 0°; O2-C3-C5-C6 -1°; N12-C13-C14-F15 -61°", "relative_energy_ev": 0.000}
{"conformer": "2", "shape": "C1-O2-C3-O4 0°; O2-C3-C5-C6 -163°; N12-C13-C14-F15 -60°", "relative_energy_ev": 0.047}